## Bond strengths of CP(C)CC(=O)OP(=O)(O)O, computed (gas phase, 298.15 K, machine-learned potential, ±0.5 kcal/mol)

| bond | radicals formed | bond dissociation enthalpy (kcal/mol) |
| --- | --- | --- |
| C-P | [CH3] + C[P]CC(=O)OP(=O)(O)O | 75.5 |
| C-P | C[P]C + [CH2]C(=O)OP(=O)(O)O | 72.1 |
| C-C | [CH2]P(C)C + O=[C]OP(=O)(O)O | 93.9 |
| C-O | CP(C)C[C]=O + [O]P(=O)(O)O | 102.8 |
| O-P | CP(C)CC([O])=O + O=[P](O)O | 111.2 |
| O-P | CP(C)CC(=O)O[P](=O)O + [OH] | 124.5 |
| C-H | [CH2]P(C)CC(=O)OP(=O)(O)O + [H] | 98.8 |
| C-H | CP(C)[CH]C(=O)OP(=O)(O)O + [H] | 90.4 |
| O-H | CP(C)CC(=O)OP([O])(=O)O + [H] | 116.6 |